# Vibrations (computed, isolated molecules, harmonic)

## CO[C@@H](C#N)C(=O)N(C#N)[C@@H]1[C@@H]([C@@H](CO)NO)CCS[C@H]1N, C12H19N5O4S

Frequencies (harmonic, cm-1): 27, 43, 49, 58, 60, 83, 96, 99, 116, 123, 128, 137, 143, 165, 180, 194, 200, 242, 243, 259, 262, 288, 302, 320, 338, 358, 370, 377, 394, 414, 432, 440, 480, 487, 519, 537, 584, 595, 602, 679, 690, 710, 723, 795, 837, 851, 872, 894, 905, 936, 942, 962, 989, 1015, 1032, 1040, 1046, 1073, 1092, 1124, 1132, 1152, 1158, 1169, 1176, 1189, 1213, 1222, 1235, 1242, 1245, 1257, 1273, 1295, 1306, 1319, 1334, 1353, 1365, 1374, 1382, 1389, 1400, 1408, 1419, 1430, 1434, 1473, 1486, 1490, 1504, 1509, 1515, 1527, 1662, 1803, 2287, 2288, 3006, 3012, 3016, 3034, 3035, 3041, 3044, 3048, 3085, 3094, 3106, 3110, 3110, 3167, 3456, 3496, 3592, 3742, 3879
Zero-point energy: 863.9 kJ/mol
Entropy at 298.15 K (vibrations below 60 cm^-1 counted as 60): 678.4 J/(mol K)
Rotational constants (GHz): 0.351, 0.218, 0.155

## CO[C@@H](C#N)C(=O)N(C#N)[C@@H]1[C@@H]([C@H](CO)NO)CCS[C@H]1N, C12H19N5O4S

Frequencies (harmonic, cm-1): 20, 31, 44, 51, 67, 86, 94, 102, 113, 118, 129, 139, 156, 167, 173, 186, 188, 208, 243, 262, 278, 281, 299, 305, 316, 334, 354, 373, 393, 404, 430, 453, 470, 499, 516, 546, 546, 573, 615, 659, 688, 697, 729, 767, 799, 849, 867, 881, 895, 951, 967, 977, 1002, 1008, 1020, 1037, 1046, 1050, 1093, 1112, 1124, 1155, 1167, 1178, 1182, 1183, 1212, 1224, 1230, 1242, 1250, 1261, 1273, 1288, 1312, 1328, 1333, 1342, 1360, 1361, 1377, 1387, 1403, 1422, 1428, 1441, 1444, 1472, 1481, 1486, 1499, 1510, 1518, 1519, 1664, 1789, 2283, 2303, 2997, 3016, 3018, 3032, 3040, 3047, 3068, 3083, 3090, 3095, 3108, 3110, 3110, 3165, 3484, 3502, 3598, 3759, 3873
Zero-point energy: 863.0 kJ/mol
Entropy at 298.15 K (vibrations below 60 cm^-1 counted as 60): 680.9 J/(mol K)
Rotational constants (GHz): 0.327, 0.217, 0.169

## CO[C@@H](C#N)C(=O)N(C#N)[C@@H]1[C@H]([C@@H](CO)NO)CCS[C@@H]1N, C12H19N5O4S

Frequencies (harmonic, cm-1): 30, 52, 55, 64, 68, 83, 92, 108, 132, 132, 140, 155, 167, 192, 209, 219, 228, 236, 252, 261, 286, 287, 298, 317, 339, 347, 364, 381, 386, 405, 432, 450, 476, 483, 522, 554, 573, 597, 651, 668, 700, 719, 743, 756, 800, 858, 875, 889, 905, 918, 958, 968, 977, 1014, 1016, 1043, 1051, 1068, 1074, 1117, 1133, 1135, 1144, 1171, 1186, 1192, 1208, 1217, 1227, 1228, 1249, 1261, 1287, 1298, 1305, 1315, 1334, 1352, 1362, 1370, 1394, 1400, 1405, 1412, 1446, 1453, 1472, 1484, 1495, 1502, 1509, 1516, 1518, 1524, 1668, 1742, 2292, 2296, 3010, 3020, 3031, 3036, 3039, 3062, 3066, 3070, 3084, 3110, 3115, 3117, 3123, 3164, 3479, 3495, 3590, 3666, 3865
Zero-point energy: 866.0 kJ/mol
Entropy at 298.15 K (vibrations below 60 cm^-1 counted as 60): 665.4 J/(mol K)
Rotational constants (GHz): 0.305, 0.266, 0.230

## CO[C@@H](C#N)C(=O)N(C#N)[C@H]1[C@@H]([C@@H](CO)NO)CCS[C@@H]1N, C12H19N5O4S

Frequencies (harmonic, cm-1): 18, 33, 42, 59, 79, 95, 106, 113, 118, 128, 133, 142, 164, 177, 186, 197, 225, 231, 244, 250, 268, 286, 307, 324, 339, 361, 376, 386, 409, 426, 432, 465, 481, 491, 516, 543, 553, 573, 616, 678, 691, 698, 711, 768, 826, 846, 867, 878, 897, 945, 948, 975, 983, 998, 1013, 1034, 1038, 1075, 1093, 1114, 1119, 1137, 1169, 1176, 1179, 1183, 1195, 1207, 1223, 1242, 1246, 1251, 1270, 1284, 1302, 1320, 1324, 1332, 1354, 1360, 1383, 1385, 1397, 1413, 1416, 1428, 1444, 1478, 1482, 1497, 1498, 1517, 1518, 1532, 1652, 1797, 2278, 2301, 2996, 3021, 3036, 3043, 3048, 3053, 3060, 3073, 3085, 3087, 3100, 3102, 3107, 3167, 3470, 3511, 3608, 3744, 3866
Zero-point energy: 863.9 kJ/mol
Entropy at 298.15 K (vibrations below 60 cm^-1 counted as 60): 668.6 J/(mol K)
Rotational constants (GHz): 0.353, 0.216, 0.172

## N#CC[C@@H](NC(F)F)C(=O)O, C5H6F2N2O2

Frequencies (harmonic, cm-1): 33, 57, 70, 87, 116, 173, 240, 298, 340, 370, 471, 495, 540, 545, 607, 638, 692, 751, 782, 857, 888, 983, 1033, 1049, 1057, 1168, 1197, 1226, 1257, 1289, 1333, 1369, 1384, 1408, 1448, 1475, 1528, 1825, 2303, 3054, 3088, 3143, 3151, 3551, 3770
Zero-point energy: 317.8 kJ/mol
Entropy at 298.15 K (vibrations below 60 cm^-1 counted as 60): 437.9 J/(mol K)
Rotational constants (GHz): 1.475, 0.813, 0.628

## C[Si](C)(C)/C=C(/OCc1[nH]nc2ccccc12)c1ccnnn1, C16H19N5OSi

Frequencies (harmonic, cm-1): 16, 20, 22, 28, 54, 76, 87, 109, 114, 127, 142, 155, 164, 187, 209, 213, 217, 224, 234, 269, 306, 323, 330, 344, 409, 434, 436, 487, 494, 546, 571, 576, 600, 637, 645, 652, 680, 686, 687, 696, 707, 732, 750, 769, 774, 776, 781, 789, 808, 835, 846, 854, 864, 872, 881, 901, 916, 964, 978, 992, 993, 1005, 1012, 1022, 1039, 1099, 1101, 1145, 1153, 1170, 1178, 1187, 1228, 1263, 1284, 1284, 1286, 1292, 1317, 1328, 1366, 1370, 1387, 1424, 1436, 1442, 1455, 1461, 1465, 1466, 1474, 1482, 1482, 1505, 1533, 1565, 1570, 1594, 1604, 1653, 1680, 3017, 3028, 3028, 3052, 3096, 3101, 3102, 3105, 3106, 3142, 3142, 3154, 3176, 3189, 3198, 3202, 3213, 3238, 3651
Zero-point energy: 865.7 kJ/mol
Entropy at 298.15 K (vibrations below 60 cm^-1 counted as 60): 660.1 J/(mol K)
Rotational constants (GHz): 0.391, 0.163, 0.131